A molecule relaxed and distorted, calculated positions (Å). Atoms in the order of the SMILES, hydrogens last

# O=C(O)C[C@@H]1C(=O)OC[C@H]1CF

1.669 eV higher:
| atom | x (Å) | y (Å) | z (Å) |
| --- | --- | --- | --- |
| O1 | -2.499 | 0.395 | -0.619 |
| C2 | -2.048 | -0.825 | -0.703 |
| O3 | -2.992 | -1.831 | -0.685 |
| C4 | -0.672 | -1.344 | -0.749 |
| C5 | 0.439 | -0.191 | -0.700 |
| C6 | 1.692 | -0.612 | -1.116 |
| O7 | 1.926 | -1.358 | -1.934 |
| O8 | 2.702 | 0.007 | -0.361 |
| C9 | 2.049 | 0.945 | 0.640 |
| C10 | 0.647 | 0.405 | 0.810 |
| C11 | -0.296 | 1.477 | 1.269 |
| F12 | 0.222 | 1.962 | 2.483 |
| H13 | -3.800 | -1.390 | -0.670 |
| H14 | -0.545 | -1.869 | -1.669 |
| H15 | -0.509 | -2.060 | 0.008 |
| H16 | 0.003 | 0.695 | -1.242 |
| H17 | 2.644 | 0.857 | 1.509 |
| H18 | 1.961 | 1.900 | 0.197 |
| H19 | 0.617 | -0.477 | 1.485 |
| H20 | -0.433 | 2.265 | 0.487 |
| H21 | -1.368 | 1.083 | 1.518 |

Relaxed:
| atom | x (Å) | y (Å) | z (Å) |
| --- | --- | --- | --- |
| O1 | -2.444 | 0.333 | -0.641 |
| C2 | -2.087 | -0.816 | -0.685 |
| O3 | -2.950 | -1.846 | -0.703 |
| C4 | -0.663 | -1.288 | -0.742 |
| C5 | 0.334 | -0.157 | -0.611 |
| C6 | 1.710 | -0.579 | -1.106 |
| O7 | 1.959 | -1.341 | -1.994 |
| O8 | 2.665 | 0.043 | -0.382 |
| C9 | 2.059 | 0.903 | 0.598 |
| C10 | 0.640 | 0.373 | 0.787 |
| C11 | -0.301 | 1.434 | 1.301 |
| F12 | 0.230 | 1.956 | 2.477 |
| H13 | -3.837 | -1.466 | -0.691 |
| H14 | -0.516 | -1.796 | -1.697 |
| H15 | -0.515 | -2.045 | 0.031 |
| H16 | 0.017 | 0.673 | -1.250 |
| H17 | 2.666 | 0.864 | 1.495 |
| H18 | 2.053 | 1.924 | 0.210 |
| H19 | 0.665 | -0.463 | 1.491 |
| H20 | -0.398 | 2.252 | 0.587 |
| H21 | -1.289 | 1.041 | 1.525 |